Calculated bond dissociation enthalpies of CC(=O)OCCCCO (isolated molecules, 298.15 K, ±0.5 kcal/mol):

bond: radicals formed; bond dissociation enthalpy (kcal/mol)
- C-C: methyl radical ([CH3]) + O=[C]OCCCCO; 93.8
- C-O: acetyl radical (C[C]=O) + [O]CCCCO; 99.2
- C-O: CC([O])=O + [CH2]CCCO; 89.7
- C-C: [CH2]OC(C)=O + [CH2]CCO; 89.9
- C-C: [CH2]COC(C)=O + [CH2]CO; 90.8
- C-C: [CH2]CCOC(C)=O + [CH2]O; 86.9
- C-O: [CH2]CCCOC(C)=O + hydroxyl radical ([OH]); 94.4
- C-H: [CH2]C(=O)OCCCCO + hydrogen atom ([H]); 98.6
- C-H: CC(=O)O[CH]CCCO + hydrogen atom ([H]); 97.4
- C-H: CC(=O)OC[CH]CCO + hydrogen atom ([H]); 98.3
- C-H: CC(=O)OCC[CH]CO + hydrogen atom ([H]); 98.7
- C-H: CC(=O)OCCC[CH]O + hydrogen atom ([H]); 95.2
- O-H: CC(=O)OCCCC[O] + hydrogen atom ([H]); 104.5